# Deprotonation enthalpies, computed (gas phase, 298.15 K, ±0.02 eV)

## Cc1cnnc(N)c1

ion formed	atom	deprotonation enthalpy (eV)
Cc1cnnc([NH-])c1	N	15.503

## CSC(C)CC=O

ion formed	atom	deprotonation enthalpy (eV)
CSC(C)[CH-]C=O	C	15.345